Relaxed molecules: calculated positions (bohr); atoms in the order of the SMILES, hydrogens last

NC[C@H]1C[C@H]1/C=C\c1cccs1:

{"atoms": ["N", "C", "C", "C", "C", "C", "C", "C", "C", "C", "C", "S", "H", "H", "H", "H", "H", "H", "H", "H", "H", "H", "H", "H", "H"],
 "positions": [[-0.318, -4.025, -2.426], [0.175, -2.141, -4.383], [2.232, -0.383, -3.529], [2.44, 2.204, -4.649], [1.556, 1.929, -1.959], [-1.109, 2.48, -1.328], [-2.238, 2.059, 0.91], [-1.203, 0.917, 3.18], [-2.481, 0.691, 5.433], [-1.073, -0.548, 7.342], [1.267, -1.265, 6.518], [1.761, -0.44, 3.431], [-1.703, -5.219, -2.982], [-0.936, -3.157, -0.835], [0.783, -3.135, -6.084], [-1.492, -1.018, -4.893], [3.975, -1.314, -3.002], [4.295, 2.98, -4.983], [1.019, 2.744, -6.019], [2.918, 2.42, -0.516], [-2.259, 3.321, -2.799], [-4.198, 2.619, 1.103], [-4.376, 1.407, 5.686], [-1.758, -0.895, 9.23], [2.722, -2.238, 7.552]]}

O=C[C@H](/C=C/C(=O)O)[C@H]1CO1:

{"atoms": ["O", "C", "C", "C", "C", "C", "O", "O", "C", "C", "O", "H", "H", "H", "H", "H", "H", "H", "H"],
 "positions": [[1.468, 0.62, 5.437], [-0.588, 0.5, 4.463], [-1.009, 0.139, 1.647], [1.419, -0.031, 0.222], [2.047, -1.973, -1.252], [4.478, -1.958, -2.627], [5.988, -0.257, -2.654], [4.827, -4.137, -3.906], [-2.609, 2.313, 0.695], [-4.595, 1.901, -1.17], [-5.197, 2.257, 1.446], [-2.334, 0.68, 5.584], [-2.125, -1.585, 1.415], [2.738, 1.527, 0.394], [0.851, -3.613, -1.479], [6.441, -3.981, -4.743], [-1.737, 4.166, 0.802], [-5.164, 3.43, -2.398], [-4.903, 0.005, -1.874]]}

O=C(CS)C(=O)COC(F)(F)F:

{"atoms": ["O", "C", "C", "S", "C", "O", "C", "O", "C", "F", "F", "F", "H", "H", "H", "H", "H"],
 "positions": [[-0.143, -1.38, -4.467], [1.353, -1.066, -2.767], [3.878, -2.342, -2.592], [3.737, -4.704, -0.099], [0.66, 0.73, -0.604], [2.231, 1.439, 0.885], [-2.072, 1.582, -0.589], [-2.56, 3.242, 1.458], [-3.481, 2.129, 3.543], [-3.579, 3.823, 5.358], [-2.064, 0.185, 4.311], [-5.809, 1.213, 3.175], [5.381, -1.003, -2.192], [4.247, -3.337, -4.349], [3.999, -3.074, 1.815], [-3.318, -0.058, -0.569], [-2.459, 2.622, -2.318]]}

C/N=C/C[Si](C)(C)C:

{"atoms": ["C", "N", "C", "C", "Si", "C", "C", "C", "H", "H", "H", "H", "H", "H", "H", "H", "H", "H", "H", "H", "H", "H", "H"],
 "positions": [[2.989, 0.901, 6.016], [0.709, 0.677, 4.513], [0.602, 1.973, 2.497], [-1.585, 1.847, 0.734], [-1.002, -0.472, -1.918], [-3.656, -0.231, -4.231], [2.052, 0.332, -3.504], [-0.836, -3.716, -0.558], [2.491, 1.535, 7.91], [3.858, -0.955, 6.204], [4.37, 2.214, 5.206], [2.185, 3.193, 1.935], [-3.266, 1.242, 1.765], [-1.948, 3.707, -0.086], [-3.404, -1.576, -5.775], [-3.765, 1.655, -5.054], [-5.467, -0.637, -3.335], [2.419, -0.948, -5.078], [3.636, 0.182, -2.194], [2.027, 2.253, -4.253], [0.6, -3.815, 0.917], [-0.375, -5.11, -2.006], [-2.635, -4.252, 0.293]]}

C=C(C)C=C=C[C@H]1CO1:

{"atoms": ["C", "C", "C", "C", "C", "C", "C", "C", "O", "H", "H", "H", "H", "H", "H", "H", "H", "H", "H"],
 "positions": [[0.177, 4.543, 4.748], [0.31, 3.232, 2.586], [2.278, 3.732, 0.614], [-1.521, 1.21, 2.091], [-1.522, -0.181, 0.034], [-1.488, -1.594, -1.996], [-0.04, -3.979, -2.152], [-0.807, -5.991, -3.888], [1.287, -4.395, -4.479], [1.505, 6.038, 5.157], [-1.262, 4.143, 6.141], [3.387, 2.035, 0.244], [3.546, 5.235, 1.212], [1.398, 4.274, -1.168], [-2.949, 0.864, 3.519], [-2.531, -1.035, -3.67], [1.021, -4.488, -0.477], [-0.327, -7.931, -3.457], [-2.462, -5.709, -5.06]]}

C=C[C@H](OC=N)c1cccs1:

{"atoms": ["C", "C", "C", "O", "C", "N", "C", "C", "C", "C", "S", "H", "H", "H", "H", "H", "H", "H", "H", "H"],
 "positions": [[4.345, -3.944, 0.382], [3.705, -1.579, -0.181], [1.439, -0.208, 0.819], [0.125, -1.876, 2.521], [-1.227, -0.777, 4.355], [-1.343, 1.589, 4.699], [-0.293, 0.656, -1.249], [-1.547, 2.91, -1.409], [-3.097, 3.081, -3.594], [-2.99, 0.945, -5.04], [-1.003, -1.267, -3.776], [6.006, -4.791, -0.446], [3.228, -5.069, 1.666], [4.836, -0.481, -1.486], [2.026, 1.459, 1.879], [-2.17, -2.22, 5.471], [-2.454, 1.96, 6.214], [-1.382, 4.351, 0.023], [-4.238, 4.703, -4.069], [-3.962, 0.561, -6.786]]}

C[C@H](O)/C=C/S:

{"atoms": ["C", "C", "O", "C", "C", "S", "H", "H", "H", "H", "H", "H", "H", "H"],
 "positions": [[-2.216, 2.535, -1.27], [0.356, 1.511, -0.549], [1.93, 1.843, -2.717], [0.253, -1.216, 0.198], [1.097, -2.054, 2.42], [1.098, -5.17, 3.534], [-2.045, 4.49, -1.883], [-3.0, 1.432, -2.82], [-3.501, 2.441, 0.332], [1.114, 2.605, 1.038], [3.522, 1.05, -2.369], [-0.53, -2.511, -1.186], [1.885, -0.748, 3.786], [0.039, -6.21, 1.487]]}

ClCc1ccc(Br)cc1:

{"atoms": ["Cl", "C", "C", "C", "C", "C", "Br", "C", "C", "H", "H", "H", "H", "H", "H"],
 "positions": [[-5.82, -2.021, 1.044], [-3.822, 0.644, 1.713], [-1.252, 0.289, 0.604], [0.645, -0.903, 1.986], [3.03, -1.273, 0.952], [3.499, -0.437, -1.49], [6.736, -0.921, -2.911], [1.641, 0.754, -2.906], [-0.734, 1.11, -1.842], [-3.754, 0.808, 3.756], [-4.771, 2.281, 0.921], [0.257, -1.555, 3.885], [4.5, -2.195, 2.023], [2.043, 1.392, -4.801], [-2.199, 2.029, -2.934]]}